**Computed reaction enthalpies from bond strengths (isolated molecules, 298.15 K, bond dissociation enthalpies in kJ/mol, from a machine-learned potential, ±3 kJ/mol)**

CC(=O)NC1CCC1COC1CCCS1 + hydrogen fluoride (F) → CC(=O)NC1CCC1F + COC1CCCS1: ΔH 63.0 kJ/mol
  broken: C-C in CC(=O)NC1CCC1COC1CCCS1 386.9, F-H in hydrogen fluoride (F) 570.3
  formed: C-F in CC(=O)NC1CCC1F 488.2, C-H in COC1CCCS1 406.0